## Computed electron affinities of radicals (gas phase, 298.15 K, ±2 kJ/mol)

{"radical": "O=C([CH]F)C(O)Oc1ccccc1", "anion": "O=C([CH-]F)C(O)Oc1ccccc1", "electron_affinity_kj_per_mol": 248.8}
{"radical": "O=C(CF)[C](O)Oc1ccccc1", "anion": "O=C(CF)[C-](O)Oc1ccccc1", "electron_affinity_kj_per_mol": 182.4}
{"radical": "[O]C(Oc1ccccc1)C(=O)CF", "anion": "O=C(CF)C([O-])Oc1ccccc1", "electron_affinity_kj_per_mol": 338.6}
{"radical": "O=C([CH]O)C(O)B(O)O", "anion": "O=C([CH-]O)C(O)B(O)O", "electron_affinity_kj_per_mol": 198.1}
{"radical": "O=C(CO)[C](O)B(O)O", "anion": "O=C(CO)[C-](O)B(O)O", "electron_affinity_kj_per_mol": 220.6}
{"radical": "[O]C(B(O)O)C(=O)CO", "anion": "O=C(CO)C([O-])B(O)O", "electron_affinity_kj_per_mol": 316.1}
{"radical": "[O]B(O)C(O)C(=O)CO", "anion": "O=C(CO)C(O)B([O-])O", "electron_affinity_kj_per_mol": 361.4}